## Bond strengths (calculated, isolated molecules, 298.15 K, machine-learned potential, ±2 kJ/mol)

### CC(C)C1CC(c2ccccc2)C(=O)O1

bond,radicals formed,bond dissociation enthalpy (kJ/mol)
C-H,CC(C)C1CC(c2cc[c]cc2)C(=O)O1 + [H] (hydrogen atom),472.7
C-H,CC(C)C1CC(c2c[c]ccc2)C(=O)O1 + [H] (hydrogen atom),471.7
C-H,CC(C)C1CC(c2[c]cccc2)C(=O)O1 + [H] (hydrogen atom),471.4
C-H,[CH2]C(C)C1CC(c2ccccc2)C(=O)O1 + [H] (hydrogen atom),427.0
C-H,CC(C)C1[CH]C(c2ccccc2)C(=O)O1 + [H] (hydrogen atom),417.9
C-H,C[C](C)C1CC(c2ccccc2)C(=O)O1 + [H] (hydrogen atom),409.5
C-C,CC(C)C1C[CH]C(=O)O1 + [c]1ccccc1 (phenyl radical),405.8
C-H,CC(C)[C]1CC(c2ccccc2)C(=O)O1 + [H] (hydrogen atom),404.1
C-C,[CH3] (methyl radical) + C[CH]C1CC(c2ccccc2)C(=O)O1,375.0
C-C,C[CH]C (isopropyl radical) + O=C1O[CH]CC1c1ccccc1,371.2
C-H,CC(C)C1C[C](c2ccccc2)C(=O)O1 + [H] (hydrogen atom),342.4

### CC(C)C1CC(c2ccccc2)OC1=O

bond,radicals formed,bond dissociation enthalpy (kJ/mol)
C-H,CC(C)C1CC(c2cc[c]cc2)OC1=O + [H] (hydrogen atom),472.8
C-H,CC(C)C1CC(c2c[c]ccc2)OC1=O + [H] (hydrogen atom),471.9
C-H,CC(C)C1CC(c2[c]cccc2)OC1=O + [H] (hydrogen atom),471.4
C-C,CC(C)C1C[CH]OC1=O + [c]1ccccc1 (phenyl radical),424.7
C-H,[CH2]C(C)C1CC(c2ccccc2)OC1=O + [H] (hydrogen atom),423.8
C-H,CC(C)C1[CH]C(c2ccccc2)OC1=O + [H] (hydrogen atom),414.6
C-H,C[C](C)C1CC(c2ccccc2)OC1=O + [H] (hydrogen atom),405.5
C-H,CC(C)[C]1CC(c2ccccc2)OC1=O + [H] (hydrogen atom),383.8
C-C,[CH3] (methyl radical) + C[CH]C1CC(c2ccccc2)OC1=O,369.9
C-H,CC(C)C1C[C](c2ccccc2)OC1=O + [H] (hydrogen atom),353.2
C-C,C[CH]C (isopropyl radical) + O=C1[CH]CC(c2ccccc2)O1,350.3

### CC1CC(C#N)C(=O)O1

bond,radicals formed,bond dissociation enthalpy (kJ/mol)
C-C,CC1C[CH]C(=O)O1 + [C]#N,462.7
C-H,[CH2]C1CC(C#N)C(=O)O1 + [H] (hydrogen atom),432.5
C-H,CC1[CH]C(C#N)C(=O)O1 + [H] (hydrogen atom),422.7
C-H,C[C]1CC(C#N)C(=O)O1 + [H] (hydrogen atom),403.1
C-C,[CH3] (methyl radical) + N#CC1C[CH]OC1=O,380.8
C-H,CC1C[C](C#N)C(=O)O1 + [H] (hydrogen atom),370.3

### CC1CC(C#N)OC1=O

bond,radicals formed,bond dissociation enthalpy (kJ/mol)
C-C,CC1C[CH]OC1=O + [C]#N,472.8
C-H,[CH2]C1CC(C#N)OC1=O + [H] (hydrogen atom),429.2
C-H,CC1[CH]C(C#N)OC1=O + [H] (hydrogen atom),423.3
C-H,C[C]1CC(C#N)OC1=O + [H] (hydrogen atom),382.6
C-H,CC1C[C](C#N)OC1=O + [H] (hydrogen atom),373.5
C-C,[CH3] (methyl radical) + N#CC1C[CH]C(=O)O1,361.6

### CC1CC(C(=O)O)C(=O)O1

bond,radicals formed,bond dissociation enthalpy (kJ/mol)
O-H,CC1CC(C([O])=O)C(=O)O1 + [H] (hydrogen atom),471.1
C-O,CC1CC([C]=O)C(=O)O1 + [OH] (hydroxyl radical),466.7
C-H,[CH2]C1CC(C(=O)O)C(=O)O1 + [H] (hydrogen atom),433.0
C-H,CC1[CH]C(C(=O)O)C(=O)O1 + [H] (hydrogen atom),420.4
C-H,C[C]1CC(C(=O)O)C(=O)O1 + [H] (hydrogen atom),405.4
C-C,[CH3] (methyl radical) + O=C(O)C1C[CH]OC1=O,383.2
C-H,CC1C[C](C(=O)O)C(=O)O1 + [H] (hydrogen atom),376.2
C-C,CC1C[CH]C(=O)O1 + O=[C]O,362.1

### CC1CC(C(=O)O)OC1=O

bond,radicals formed,bond dissociation enthalpy (kJ/mol)
O-H,CC1CC(C([O])=O)OC1=O + [H] (hydrogen atom),464.1
C-O,CC1CC([C]=O)OC1=O + [OH] (hydroxyl radical),457.4
C-H,[CH2]C1CC(C(=O)O)OC1=O + [H] (hydrogen atom),431.3
C-H,CC1[CH]C(C(=O)O)OC1=O + [H] (hydrogen atom),418.7
C-H,C[C]1CC(C(=O)O)OC1=O + [H] (hydrogen atom),379.4
C-H,CC1C[C](C(=O)O)OC1=O + [H] (hydrogen atom),370.0
C-C,CC1C[CH]OC1=O + O=[C]O,366.3
C-C,[CH3] (methyl radical) + O=C1[CH]CC(C(=O)O)O1,358.3

### CC1CC(C(C)(C)C)C(=O)O1

bond,radicals formed,bond dissociation enthalpy (kJ/mol)
C-H,[CH2]C1CC(C(C)(C)C)C(=O)O1 + [H] (hydrogen atom),431.2
C-H,[CH2]C(C)(C)C1CC(C)OC1=O + [H] (hydrogen atom),428.9
C-H,CC1[CH]C(C(C)(C)C)C(=O)O1 + [H] (hydrogen atom),413.4
C-H,C[C]1CC(C(C)(C)C)C(=O)O1 + [H] (hydrogen atom),400.9
C-H,CC1C[C](C(C)(C)C)C(=O)O1 + [H] (hydrogen atom),384.6
C-C,[CH3] (methyl radical) + CC(C)(C)C1C[CH]OC1=O,376.9
C-C,C[C](C)C1CC(C)OC1=O + [CH3] (methyl radical),363.1
C-C,CC1C[CH]C(=O)O1 + C[C](C)C (tert-butyl radical),342.2

### CC1CC(C(C)(C)C)OC1=O

bond,radicals formed,bond dissociation enthalpy (kJ/mol)
C-H,[CH2]C(C)(C)C1CC(C)C(=O)O1 + [H] (hydrogen atom),428.6
C-H,[CH2]C1CC(C(C)(C)C)OC1=O + [H] (hydrogen atom),428.0
C-H,CC1[CH]C(C(C)(C)C)OC1=O + [H] (hydrogen atom),413.4
C-H,CC1C[C](C(C)(C)C)OC1=O + [H] (hydrogen atom),401.9
C-H,C[C]1CC(C(C)(C)C)OC1=O + [H] (hydrogen atom),379.6
C-C,C[C](C)C1CC(C)C(=O)O1 + [CH3] (methyl radical),367.6
C-C,CC1C[CH]OC1=O + C[C](C)C (tert-butyl radical),363.6
C-C,[CH3] (methyl radical) + CC(C)(C)C1C[CH]C(=O)O1,356.9